**Bonds broken and formed, calculated (isolated molecules, 298.15 K, bond dissociation enthalpies in kcal/mol, ±0.6 kcal/mol)**

C#Cc1ccc(OOC)cc1 + hydrogen, [H][H] → methane, C + C#Cc1ccc(OO)cc1: ΔH -18.6 kcal/mol
  broken: C-O in C#Cc1ccc(OOC)cc1 68.4, H-H in hydrogen, [H][H] 104.1
  formed: C-H in methane, C 104.7, O-H in C#Cc1ccc(OO)cc1 86.4

C=Cc1ccc(-c2ccncc2)cc1 + hydrogen, [H][H] → (4-pyridyl)benzene, c1ccc(-c2ccncc2)cc1 + ethylene, C=C: ΔH -3.0 kcal/mol
  broken: C-C in C=Cc1ccc(-c2ccncc2)cc1 116.4, H-H in hydrogen, [H][H] 104.1
  formed: C-H in (4-pyridyl)benzene, c1ccc(-c2ccncc2)cc1 113.0, C-H in ethylene, C=C 110.5

CC#Cc1ccc(C(=O)O)cc1 + chlorine, ClCl → hydrogen chloride, Cl + CC#Cc1ccc(C(=O)O)c(Cl)c1: ΔH -23.6 kcal/mol
  broken: H-C in CC#Cc1ccc(C(=O)O)cc1 115.0, Cl-Cl in chlorine, ClCl 57.8
  formed: H-Cl in hydrogen chloride, Cl 103.0, C-Cl in CC#Cc1ccc(C(=O)O)c(Cl)c1 93.4

CC(=O)Cc1ccc(CN)cc1 + chlorine, ClCl → NCc1ccc(Cl)cc1 + CC(=O)CCl: ΔH -18.4 kcal/mol
  broken: C-C in CC(=O)Cc1ccc(CN)cc1 97.2, Cl-Cl in chlorine, ClCl 57.8
  formed: C-Cl in NCc1ccc(Cl)cc1 97.2, C-Cl in CC(=O)CCl 76.2